Isomers of C10H11N3O2S2 (calculated, isolated molecules, 298.15 K, machine-learned potential, ±0.7 kcal/mol)

| isomer | ΔH relative to the lowest isomer listed (kcal/mol) |
| --- | --- |
| CSc1nnc(CO[C@@H]2Cc3conc3C2)s1 | 63.4 |
| COc1sc(Oc2cnnnc2SC)cc1C | 72.7 |
| C[C@@H](c1ccc(S(N)(=O)=O)cc1)c1cnsn1 | 0.0 |